**Vibrations (calculated, gas phase, harmonic)**

**N#C[C@@](O)(CS)[C@H]1CO1, C5H7NO2S**

Harmonic vibrations (cm^-1): 73, 102, 135, 159, 208, 270, 284, 296, 372, 434, 488, 496, 575, 628, 706, 763, 817, 849, 913, 951, 1008, 1085, 1102, 1144, 1159, 1170, 1189, 1244, 1279, 1298, 1393, 1448, 1470, 1530, 2294, 2699, 3073, 3134, 3141, 3179, 3236, 3720
Zero-point energy: 3.193 eV
Entropy at 298.15 K (vibrations below 60 cm^-1 counted as 60): 400.8 J/(mol K)
Rotational constants (GHz): 1.829, 1.111, 0.901

**N#C[C@@](O)(CS)OC(F)(F)F, C4H4F3NO2S**

Harmonic vibrations (cm^-1): 52, 69, 106, 131, 168, 197, 239, 304, 338, 364, 398, 448, 492, 539, 558, 580, 614, 645, 719, 769, 799, 826, 892, 1014, 1056, 1080, 1208, 1225, 1242, 1288, 1302, 1318, 1419, 1463, 2302, 2708, 3095, 3160, 3671
Zero-point energy: 2.405 eV
Entropy at 298.15 K (vibrations below 60 cm^-1 counted as 60): 434.0 J/(mol K)
Rotational constants (GHz): 1.242, 0.792, 0.586

**N#C[C@@](O)(CS)c1ccc(C(F)(F)F)cc1, C10H8F3NOS**

Harmonic vibrations (cm^-1): 4, 29, 46, 88, 108, 126, 164, 180, 221, 248, 268, 301, 317, 400, 406, 409, 426, 451, 483, 519, 527, 584, 596, 610, 642, 677, 703, 734, 770, 796, 816, 858, 867, 931, 979, 986, 1000, 1038, 1092, 1103, 1122, 1141, 1181, 1207, 1211, 1226, 1259, 1289, 1335, 1344, 1359, 1403, 1445, 1456, 1559, 1632, 1670, 2282, 2692, 3076, 3141, 3185, 3206, 3218, 3227, 3711
Zero-point energy: 4.468 eV
Entropy at 298.15 K (vibrations below 60 cm^-1 counted as 60): 514.8 J/(mol K)
Rotational constants (GHz): 1.213, 0.198, 0.190